Deprotonation enthalpies (calculated, gas phase, 298.15 K, ±0.6 kcal/mol)

CC(=O)Oc1cccc(C(=O)CC(N)=O)c1

ion formed	atom	deprotonation enthalpy (kcal/mol)
CC(=O)Oc1cccc(C(=O)[CH-]C(N)=O)c1	C	334.2
CC(=O)Oc1cccc(C(=O)CC([NH-])=O)c1	N	350.8
[CH2-]C(=O)Oc1cccc(C(=O)CC(N)=O)c1	C	353.8

CC(=O)Oc1cccc(C(=O)CC2CC2)c1

ion formed	atom	deprotonation enthalpy (kcal/mol)
[CH2-]C(=O)Oc1cccc(C(=O)CC2CC2)c1	C	355.2
CC(=O)Oc1cccc(C(=O)[CH-]C2CC2)c1	C	356.0